## Calculated bonds broken and formed (isolated molecules, 298.15 K, bond dissociation enthalpies in kJ/mol, ±3 kJ/mol)

C=CCNC=Cc1ccc(N)cc1 + hydrogen, [H][H] → C=CCNC=C + aniline, Nc1ccccc1: ΔH -17.8 kJ/mol
  broken: C-C in C=CCNC=Cc1ccc(N)cc1 493.7, H-H in hydrogen, [H][H] 435.4
  formed: C-H in C=CCNC=C 471.4, C-H in aniline, Nc1ccccc1 475.5

Clc1ccc(CCc2ccccc2)cc1 + hydrogen fluoride, F → FC(Cc1ccccc1)c1ccc(Cl)cc1 + hydrogen, [H][H]: ΔH 75.8 kJ/mol
  broken: C-H in Clc1ccc(CCc2ccccc2)cc1 372.1, F-H in hydrogen fluoride, F 570.3
  formed: C-F in FC(Cc1ccccc1)c1ccc(Cl)cc1 431.2, H-H in hydrogen, [H][H] 435.4

CC(=O)NCC=Cc1cccc(S(C)(=O)=O)c1 + chloromethane, CCl → dimethyl sulfone, CS(C)(=O)=O + CC(=O)NCC=Cc1cccc(Cl)c1: ΔH -1.1 kJ/mol
  broken: S-C in CC(=O)NCC=Cc1cccc(S(C)(=O)=O)c1 356.7, C-Cl in chloromethane, CCl 349.7
  formed: S-C in dimethyl sulfone, CS(C)(=O)=O 302.3, C-Cl in CC(=O)NCC=Cc1cccc(Cl)c1 405.2

NCc1cscc1Cl + water, O → OCc1cscc1Cl + ammonia, N: ΔH 15.7 kJ/mol
  broken: C-N in NCc1cscc1Cl 310.5, O-H in water, O 496.4
  formed: C-O in OCc1cscc1Cl 342.6, N-H in ammonia, N 448.6

Cc1ccc(C=CN(C)CC(F)(F)F)cc1 + methane, C → Cc1ccc(C)cc1 + C=CN(C)CC(F)(F)F: ΔH 27.3 kJ/mol
  broken: C-C in Cc1ccc(C=CN(C)CC(F)(F)F)cc1 494.2, C-H in methane, C 438.0
  formed: C-C in Cc1ccc(C)cc1 431.9, C-H in C=CN(C)CC(F)(F)F 473.0